## Conformers, computed (isolated molecules, atoms numbered as in the SMILES, hydrogens last, ±0.1 kcal/mol)

### FCNC(=S)NCl

| conformer | shape | ΔE (kcal/mol) |
| --- | --- | --- |
| 1 | F1-C2-N3-C4 90°; C2-N3-C4-S5 7°; N3-C4-N6-Cl7 27° | 0.00 |
| 2 | F1-C2-N3-C4 -176°; C2-N3-C4-S5 2°; N3-C4-N6-Cl7 -27° | 2.13 |
| 3 | F1-C2-N3-C4 74°; C2-N3-C4-S5 169°; N3-C4-N6-Cl7 -175° | 4.01 |
| 4 | F1-C2-N3-C4 78°; C2-N3-C4-S5 -145°; N3-C4-N6-Cl7 51° | 4.11 |
| 5 | F1-C2-N3-C4 108°; C2-N3-C4-S5 161°; N3-C4-N6-Cl7 -52° | 4.22 |

### CN(C)[C@@H]1CC[C@@H](S(=O)(=O)[C@@H]2CCNCN2)C[C@@H]1N

| conformer | shape | ΔE (kcal/mol) |
| --- | --- | --- |
| 1 | C1-N2-C4-C5 -53°; C6-C7-S8-O9 -62°; C7-S8-C11-C12 -177°; C17-C18-N19-H44 -46°; N2 on C4 equatorial; S8 on C7 equatorial; N19 on C18 axial; S8 on C11 equatorial | 0.00 |
| 2 | C1-N2-C4-C5 -49°; C6-C7-S8-O9 -66°; C7-S8-C11-C12 -177°; C17-C18-N19-H44 -154°; hydrogen bond N19-H···N2 2.19 Å | 5.74 |
| 3 | C1-N2-C4-C5 -51°; C6-C7-S8-O9 -65°; C7-S8-C11-C12 46°; C17-C18-N19-H44 -58°; N2 on C4 equatorial; S8 on C7 equatorial; N19 on C18 axial; S8 on C11 equatorial | 6.07 |